## Enthalpies of homolysis of NCc1csc(Cl)n1 (computed, gas phase, 298.15 K, ±1.9 kJ/mol)

bond	radicals formed	enthalpy of homolysis (kJ/mol)
C-N	[NH2] + [CH2]c1csc(Cl)n1	311.0
C-C	[CH2]N + Clc1n[c]cs1	417.7
C-Cl	NCc1cs[c]n1 + [Cl]	389.4
N-H	[NH]Cc1csc(Cl)n1 + [H]	417.9
C-H	N[CH]c1csc(Cl)n1 + [H]	333.8
C-H	NCc1[c]sc(Cl)n1 + [H]	495.3